Enthalpies of isomers (calculated, isolated molecules, 298.15 K):

C5H8BN3O4 (±2 kJ/mol)

| isomer | ΔH relative to the lowest isomer listed (kJ/mol) |
| --- | --- |
| OB(O)OCCOc1nccnn1 | 49 |
| OCc1cnnc(COB(O)O)n1 | 41 |
| O=C(O)CCn1cc(B(O)O)nn1 | 18 |
| CC(=O)[C@@H](O)c1n[nH]c(B(O)O)n1 | 0 |

C5H6N2O3 (±0.8 kJ/mol)

| isomer | ΔH relative to the lowest isomer listed (kJ/mol) |
| --- | --- |
| N#CCC/C(=N/O)C(=O)O | 12 |
| N#CCC/C(=N\O)C(=O)O | 0 |

C9H18FN5O2 (±1.1 kJ/mol)

| isomer | ΔH relative to the lowest isomer listed (kJ/mol) |
| --- | --- |
| N[C@@](F)([C@H](O)/C=N/O)[C@@H]1CC[C@@H]2NCN[C@H]2N1 | 28 |
| N[C@@](F)([C@@H]1CC[C@@H]2NCN[C@H]2N1)[C@@H](O)/C=N/O | 27 |
| N[C@@](F)([C@@H]1CC[C@H]2NCN[C@@H]2N1)[C@@H](O)/C=N\O | 6 |
| N[C@@](F)([C@@H]1CC[C@@H]2NCN[C@@H]2N1)[C@@H](O)/C=N\O | 0 |

C9H12O (±0.8 kJ/mol)

| isomer | ΔH relative to the lowest isomer listed (kJ/mol) |
| --- | --- |
| C=C/C=C\[C@@H]1C[C@@H]1[C@H]1CO1 | 9 |
| C=C/C=C\[C@@H]1C[C@@H]1[C@@H]1CO1 | 3 |
| C=C/C=C/[C@@H]1C[C@@H]1[C@H]1CO1 | 3 |
| C=C/C=C/[C@@H]1C[C@H]1[C@@H]1CO1 | 0 |

C3H6O2S (±1.2 kJ/mol)

| isomer | ΔH relative to the lowest isomer listed (kJ/mol) |
| --- | --- |
| C[S@@](=O)[C@H]1CO1 | 205 |
| C[S@@](=O)CC=O | 107 |
| O/C=C\[C@@H](O)S | 60 |
| CSC(=O)CO | 0 |

C14H13BrClNO2S (±1.3 kJ/mol)

| isomer | ΔH relative to the lowest isomer listed (kJ/mol) |
| --- | --- |
| O=C(Nc1ccc2sccc2c1)[C@@H]1C[C@@H](O)C[C@@]1(Cl)Br | 11 |
| O=C(Nc1ccc2sccc2c1)[C@@H]1C[C@@H](O)C[C@]1(Cl)Br | 10 |
| O=C(Nc1ccc2sccc2c1)[C@@H]1C[C@H](O)C[C@@]1(Cl)Br | 0 |
| O=C(Nc1ccc2sccc2c1)[C@@H]1C[C@H](O)C[C@]1(Cl)Br | 0 |